Reaction energies, calculated (isolated molecules, 298.15 K, from a machine-learned potential, ±0.7 kcal/mol)

reaction,heat of reaction (kcal/mol),ΔG (kcal/mol)
c1ccc(-c2ccc(C3CO3)s2)cc1 + ClCl -> Clc1ccc(-c2ccc(C3CO3)s2)cc1 + Cl,-29.3,-28.7
c1ccc(-c2ccc(C3CO3)s2)cc1 + O -> OCC(O)c1ccc(-c2ccccc2)s1,-23.2,-12.5
c1ccc(-c2ccc(C3CO3)s2)cc1 + ClCl -> Clc1cc(-c2ccccc2)sc1C1CO1 + Cl,-28.8,-28.3
c1ccc(-c2ccc(C3CO3)s2)cc1 + O[N+](=O)[O-] -> O=[N+]([O-])c1cc(C2CO2)sc1-c1ccccc1 + O,-26.5,-25.0
c1ccc(-c2ccc(C3CO3)s2)cc1 + O[N+](=O)[O-] -> O=[N+]([O-])c1cc(-c2ccccc2)sc1C1CO1 + O,-30.0,-28.3
c1ccc(-c2ccc(C3CO3)s2)cc1 + ClCl -> ClC1(c2ccc(-c3ccccc3)s2)CO1 + Cl,-30.2,-29.3
c1ccc(-c2ccc(C3CO3)s2)cc1 + ClCl -> ClC1OC1c1ccc(-c2ccccc2)s1 + Cl,-30.9,-30.2
COC1CCCC1C(C)C + ClCl -> COC1(Cl)CCCC1C(C)C + Cl,-34.8,-33.9
COC1CCCC1C(C)C + ClCl -> COC1C(Cl)CCC1C(C)C + Cl,-31.3,-30.9
COC1CCCC1C(C)C + C -> CCC + COC1CCCC1C,4.5,1.8
CN(C)C1CCC(=O)C(Br)C1 + CN -> CN=C1CCC(N(C)C)CC1Br + O,-1.8,-0.7
CN(C)C1CCC(=O)C(Br)C1 + NO -> CN(C)C1CCC(=NO)C(Br)C1 + O,-12.4,-10.6
CN(C)C1CCC(=O)C(Br)C1 + C#N -> CN(C)C1CCC(O)(C#N)C(Br)C1,-14.3,-2.6
CN(C)C1CCC(=O)C(Br)C1 + ClCl -> CN(C)C1CCC(=O)C(Br)C1Cl + Cl,-28.1,-27.2
CN(C)C1CCC(=O)C(Br)C1 -> CN(C)C1C=CC(=O)CC1 + Br,11.8,1.0
CN(C)C1CCC(=O)C(Br)C1 + ClCl -> CN(C)C1CC(Cl)C(=O)C(Br)C1 + Cl,-26.9,-26.3
CN(C)C1CCC(=O)C(Br)C1 + O -> CN(C)C1CCC(O)(O)C(Br)C1,-9.7,2.6
CN(C)C1CCC(=O)C(Br)C1 + Cl -> CN(C)C1CCC(=O)C(Cl)C1 + Br,2.2,2.4